**Deprotonation enthalpy by substituent (calculated, gas phase, 298.15 K, ±0.4 kcal/mol)**

substituent: molecule | product | deprotonation enthalpy (kcal/mol)
4-nitrophenyl: COCC(O)c1ccc([N+](=O)[O-])cc1 | COCC([O-])c1ccc([N+](=O)[O-])cc1 | 356.9
cyanomethyl: COCC(O)CC#N | COCC([O-])CC#N | 360.6
aminomethyl: COCC(O)CN | COCC([O-])CN | 367.8
2-furyl: COCC(O)c1ccco1 | COCC([O-])c1ccco1 | 368.5
trimethylsilyl: COCC(O)[Si](C)(C)C | COCC([O-])[Si](C)(C)C | 368.5
propynyl: CC#CC(O)COC | CC#CC([O-])COC | 368.8
propargyl: C#CCC(O)COC | C#CCC([O-])COC | 369.6
vinyl: C=CC(O)COC | C=CC([O-])COC | 370.9
methyl: COCC(C)O | COCC(C)[O-] | 374.3
H: COCCO | COCC[O-] | 375.4